**Vibrations of C#CCCC(=O)/N=C/[Si](C)(C)C, C9H15NOSi, computed (gas phase, harmonic)**

Frequencies (harmonic, cm-1): 14, 43, 52, 57, 76, 105, 129, 136, 155, 164, 170, 188, 191, 228, 256, 271, 301, 333, 427, 510, 562, 616, 646, 651, 664, 681, 703, 708, 725, 760, 782, 807, 863, 870, 882, 895, 958, 985, 1046, 1070, 1141, 1191, 1290, 1292, 1298, 1308, 1315, 1358, 1409, 1454, 1457, 1460, 1463, 1466, 1470, 1477, 1484, 1636, 1760, 2178, 2973, 3030, 3030, 3036, 3054, 3068, 3092, 3112, 3113, 3114, 3117, 3118, 3120, 3126, 3465
Zero-point energy: 136.0 kcal/mol
Entropy at 298.15 K (vibrations below 60 cm^-1 counted as 60): 549.4 J/(mol K)
Rotational constants (GHz): 1.838, 0.275, 0.261